Computed acidities of C=CCC=CSC(C#N)C=C (gas phase, 298.15 K, ±2 kJ/mol)

| ion formed | atom | deprotonation enthalpy (kJ/mol) |
| --- | --- | --- |
| C=CCC=CS[C-](C#N)C=C | C | 1426.3 |